# Tautomeric equilibria (computed, gas phase, 298.15 K, ±0.011 to 0.04 eV)

tautomer A: tautomer B | ΔH (A to B) (eV) | ΔG (A to B) (eV) | B at equilibrium (%)
- CC(=O)Nc1ccc(Cl)[nH]1: C=C(O)Nc1ccc(Cl)[nH]1 | 1.151 | 1.155 | <1
- CC(=O)Nc1ccc(Cl)[nH]1: C=C(O)N=C1CCC(Cl)=N1 | 1.128 | 1.161 | <1
- CC(=O)Nc1ccc(Cl)[nH]1: C=C(O)N=C1CC=C(Cl)N1 | 1.341 | 1.362 | <1
- CC(=O)Nc1ccc(Cl)[nH]1: CC(O)=NC1=CCC(Cl)=N1 | 0.689 | 0.723 | <1
- COC(=O)NC(c1cc(C(F)F)ncn1)S(C)(=O)=O: COC(O)=NC(c1cc(C(F)F)ncn1)S(C)(=O)=O | 0.737 | 0.768 | <1
- CC([SiH3])=NO: CC([SiH3])N=O | 0.681 | 0.677 | <1
- CCCc1cnc2ccc(B(O)O)c(C(O)NC(C)=O)c2c1C: C=C(O)NC(O)c1c(B(O)O)ccc2ncc(CCC)c(C)c12 | 1.027 | 1.080 | <1
- CCCc1cnc2ccc(B(O)O)c(C(O)NC(C)=O)c2c1C: CCCc1cnc2ccc(B(O)O)c(C(O)N=C(C)O)c2c1C | 0.556 | 0.585 | <1